Vibrations, computed (gas phase, harmonic)

CN(/C=C\N)CP(C)C, C6H15N2P:

Harmonic vibrations (cm^-1): 38, 43, 81, 127, 165, 185, 193, 229, 245, 274, 288, 312, 357, 397, 429, 559, 673, 688, 708, 731, 755, 761, 816, 842, 878, 913, 918, 952, 966, 1055, 1085, 1133, 1149, 1206, 1247, 1278, 1303, 1313, 1326, 1342, 1422, 1456, 1466, 1466, 1476, 1477, 1480, 1503, 1514, 1636, 1724, 2930, 2965, 3021, 3024, 3056, 3085, 3110, 3112, 3126, 3130, 3133, 3135, 3209, 3524, 3649
Zero-point energy: 131.2 kcal/mol
Entropy at 298.15 K (vibrations below 60 cm^-1 counted as 60): 454.0 J/(mol K)
Rotational constants (GHz): 2.592, 0.679, 0.634

C(#Cn1ccnc1CSc1ccccn1)c1cnco1, C14H10N4OS:

Harmonic vibrations (cm^-1): 29, 38, 51, 58, 66, 70, 122, 138, 146, 172, 188, 263, 295, 334, 378, 402, 408, 421, 445, 484, 490, 516, 621, 626, 651, 662, 665, 730, 734, 741, 745, 758, 771, 789, 853, 868, 877, 888, 895, 921, 934, 975, 978, 1003, 1006, 1063, 1086, 1112, 1120, 1124, 1149, 1158, 1169, 1181, 1191, 1223, 1255, 1267, 1279, 1313, 1334, 1342, 1374, 1450, 1456, 1467, 1493, 1530, 1542, 1587, 1606, 1629, 1636, 2326, 3060, 3152, 3178, 3188, 3202, 3217, 3266, 3279, 3282, 3293
Zero-point energy: 136.9 kcal/mol
Entropy at 298.15 K (vibrations below 60 cm^-1 counted as 60): 556.5 J/(mol K)
Rotational constants (GHz): 0.553, 0.250, 0.193